# Enthalpies of isomers, computed (isolated molecules, 298.15 K)

## C16H21NO (±0.8 kcal/mol)

isomer	enthalpy above the lowest of these (kcal/mol)
CC(=O)N[C@H]1CCC[C@@H](/C=C/c2ccccc2)C1	0.0
c1ccc(O[C@H]2C[C@H]3CC[C@@H]4NCC[C@]34C2)cc1	15.9
CN(C)c1ccc2ccccc2c1C(C)(C)CO	26.5

## C8H9NO3 (±0.5 kcal/mol)

isomer	enthalpy above the lowest of these (kcal/mol)
CC(=O)CC(=O)CCC(=O)C#N	0.0
CC#CC(=O)CC(=O)NC(C)=O	7.0
C#C[C@H]1C[C@H](NC(C)=O)OC1=O	7.4
C#CCC(=O)CC(=O)NC(C)=O	9.1
C#C[C@H]1C[C@H](NC(C)=O)C(=O)O1	9.6
C#CC(=O)CCC(=O)NC(C)=O	10.0
C#C[C@H]1CC(=O)N(C(=O)OC)C1	10.2
CC#CC(=O)CCC(=O)C(N)=O	12.6
C#CCC(=O)CCC(=O)C(N)=O	14.7
C#CN1C[C@H](C(=O)OC)CC1=O	19.7
N#CCC(=O)CCC(=O)[C@H]1CO1	22.1
C#C[C@H]1CC(=O)N(OC(C)=O)C1	44.3

## C4H7NO3 (±0.4 kcal/mol)

isomer	enthalpy above the lowest of these (kcal/mol)
CC(=O)[C@H](N)C(=O)O	0.0
COC(=O)[C@H](N)C=O	19.5
O=C(O)CN[C@H]1CO1	34.0
C=C(C)CO[N+](=O)[O-]	114.6
C=CCCO[N+](=O)[O-]	117.2
O=[N+]([O-])OCC1CC1	122.7